Calculated conformers (isolated molecules, atoms numbered as in the SMILES, hydrogens last, machine-learned potential, ±0.1 kcal/mol):

**C=C[C@@H]1C=C[C@H](CCl)C=C1**

conformer: shape | relative energy (kcal/mol)
1: C1-C2-C3-C4 -117°; C5-C6-C7-Cl8 171° | 0.00
2: C1-C2-C3-C4 -118°; C5-C6-C7-Cl8 -63° | 0.26
3: C1-C2-C3-C4 11°; C5-C6-C7-Cl8 64° | 0.59
4: C1-C2-C3-C4 16°; C5-C6-C7-Cl8 -63° | 1.28

**C=C[C@@H]1C=C[C@@H](CCl)C=C1**

1: C1-C2-C3-C4 -117°; C5-C6-C7-Cl8 -171° | 0.00
2: C1-C2-C3-C4 -118°; C5-C6-C7-Cl8 64° | 0.63
3: C1-C2-C3-C4 12°; C5-C6-C7-Cl8 -65° | 0.71
4: C1-C2-C3-C4 14°; C5-C6-C7-Cl8 64° | 1.33

**C=C[C@@H]1C=C[C@H](F)C=C1**

1: C1-C2-C3-C4 -118° | 0.00
2: C1-C2-C3-C4 13° | 0.88